Calculated enthalpies of isomers (gas phase, 298.15 K, from a machine-learned potential, ±0.4 kcal/mol)

C12H8ClN3O3:

| isomer | enthalpy above the lowest of these (kcal/mol) |
| --- | --- |
| O=C(O)c1cc(Cl)cc(/C=C/c2cnncn2)c1O | 0.0 |
| O=C(O)c1cc(Cl)cc(/C=C\c2cnncn2)c1O | 4.2 |

C9H13NO:

| isomer | enthalpy above the lowest of these (kcal/mol) |
| --- | --- |
| CCc1ncccc1COC | 22.7 |
| CC[C@@H]1CCC(=O)[C@@H](C#N)C1 | 10.1 |
| Cc1c[nH]cc1OC1CCC1 | 41.7 |
| COc1ccc(N(C)C)cc1 | 31.3 |
| C[C@@](N)(O)Cc1ccccc1 | 0.0 |
| CC(=O)NC1=C[C@@H](C2CC2)C1 | 48.5 |
| C=C[C@@H]1C[C@H]1/C=C\NC(C)=O | 40.0 |
| C=C[C@@H]1CCC=C1NC(C)=O | 18.8 |
| C#CCN(C)C(=O)CCC=C | 62.9 |
| N#C[C@@]12CCCC[C@@H]1COC2 | 17.4 |
| NC(=O)/C=C/[C@@H]1C[C@@H]1C1CC1 | 46.4 |
| COCCCc1ccncc1 | 23.7 |